Reaction thermochemistry (computed, gas phase, 298.15 K, from a machine-learned potential, ±0.04 eV):

reaction: heat of reaction (eV)
COC(=O)C(O)C(=O)OCCc1ccccc1 + C (methane) → CC(=O)OCCc1ccccc1 + COC(=O)CO: 0.068